Enthalpies of isomers (computed, isolated molecules, 298.15 K):

C8H11NO (±0.2 kcal/mol)

isomer: ΔH relative to the lowest isomer listed (kcal/mol)
- CC(=O)C/C=C(/C)CC#N: 0.0
- CC(=O)C/C=C(\C)CC#N: 0.0

C10H15NO2S (±0.2 kcal/mol)

- C=C([C@@H]1CC[C@H](C#N)CC1)S(C)(=O)=O: 0.0
- C=C([C@@H]1CC[C@@H](C#N)CC1)S(C)(=O)=O: 0.4

C13H21NO3 (±0.3 kcal/mol)

- O=[N+]([O-])[C@H]1C[C@H]2CC[C@]21COC1CCCCC1: 0.0
- O=[N+]([O-])[C@H]1C[C@@H]2CC[C@@]21COC1CCCCC1: 6.3

C7H12O2S (±0.2 kcal/mol)

- C=C[C@H](CO)OC/C=C\S: 0.0
- C=C[C@H](CO)OC/C=C/S: 0.3

C10H9F3N2 (±0.7 kcal/mol)

- CCn1ncc2ccc(C(F)(F)F)cc21: 12.5
- N#C[C@](N)(Cc1ccccc1)C(F)(F)F: 13.2
- N#Cc1ccc(C[C@H](N)C(F)(F)F)cc1: 7.4
- CN(CC(F)(F)F)c1ccccc1C#N: 20.1
- C[C@](N)(C#N)c1ccc(C(F)(F)F)cc1: 10.6
- NCc1cccc2cc(C(F)(F)F)[nH]c12: 1.3
- N/N=C/C=C/c1ccc(C(F)(F)F)cc1: 38.7
- NCc1cc2cccc(C(F)(F)F)c2[nH]1: 0.0

C15H16FN (±0.7 kcal/mol)

- Cc1ccc([C@H](N)Cc2ccc(F)cc2)cc1: 4.9
- Cc1ccc(C[C@H](F)c2ccc(N)cc2)cc1: 0.0
- CC(C)(C)c1ncccc1-c1ccc(F)cc1: 9.2
- C=C[C@H](CC#N)C[C@@H](C=C)c1ccc(F)cc1: 40.6
- Nc1ccc(CCCc2ccc(F)cc2)cc1: 3.5
- CN(C)Cc1cccc(-c2ccc(F)cc2)c1: 16.8
- CCc1cnccc1CCc1cccc(F)c1: 7.3
- Cc1ccc(C[C@H](N)c2ccc(F)cc2)cc1: 4.7